## Reaction enthalpies from bond strengths (computed, gas phase, 298.15 K, bond dissociation enthalpies in kcal/mol, ±0.5 kcal/mol)

CN(C)C1CCCCN1 + F (hydrogen fluoride) -> CF (fluoromethane) + CNC1CCCCN1; broken C-N in CN(C)C1CCCCN1 78.0, F-H in F (hydrogen fluoride) 136.3; formed C-F in CF (fluoromethane) 110.3, N-H in CNC1CCCCN1 95.9; ΔH 214.3 - 206.2 = 8.1 kcal/mol

c1nc2c(o1)NCO2 + CCl (chloromethane) -> C (methane) + ClC1Nc2ocnc2O1; broken H-C in c1nc2c(o1)NCO2 92.1, C-Cl in CCl (chloromethane) 83.6; formed H-C in C (methane) 104.7, C-Cl in ClC1Nc2ocnc2O1 79.1; ΔH 175.7 - 183.8 = -8.1 kcal/mol

NC(=O)c1cc([N+](=O)[O-])on1 + Cl (hydrogen chloride) -> NC(=O)c1cc(Cl)on1 + O=[NH+][O-]; broken C-N in NC(=O)c1cc([N+](=O)[O-])on1 69.4, Cl-H in Cl (hydrogen chloride) 103.0; formed C-Cl in NC(=O)c1cc(Cl)on1 99.8, N-H in O=[NH+][O-] 70.4; ΔH 172.4 - 170.2 = 2.2 kcal/mol